**Computed bond strengths (gas phase, 298.15 K, some bonds left out, machine-learned potential, ±1.8 kJ/mol)**

C=C(C)CC(=O)O:

{"bond": "C-H", "radicals_formed": "[CH]=C(C)CC(=O)O + [H] (hydrogen atom)", "bond_dissociation_enthalpy_kj_per_mol": 470}
{"bond": "O-H", "radicals_formed": "C=C(C)CC([O])=O + [H] (hydrogen atom)", "bond_dissociation_enthalpy_kj_per_mol": 458}
{"bond": "C-O", "radicals_formed": "C=C(C)C[C]=O + [OH] (hydroxyl radical)", "bond_dissociation_enthalpy_kj_per_mol": 455}
{"bond": "C-C", "radicals_formed": "C=[C]CC(=O)O + [CH3] (methyl radical)", "bond_dissociation_enthalpy_kj_per_mol": 421}
{"bond": "C-C", "radicals_formed": "C=[C]C + [CH2]C(=O)O", "bond_dissociation_enthalpy_kj_per_mol": 394}
{"bond": "C-H", "radicals_formed": "[CH2]C(=C)CC(=O)O + [H] (hydrogen atom)", "bond_dissociation_enthalpy_kj_per_mol": 374}
{"bond": "C-H", "radicals_formed": "C=C(C)[CH]C(=O)O + [H] (hydrogen atom)", "bond_dissociation_enthalpy_kj_per_mol": 349}
{"bond": "C-C", "radicals_formed": "[CH2]C(=C)C + O=[C]O", "bond_dissociation_enthalpy_kj_per_mol": 331}

NCN1CC(F)CC1=O:

{"bond": "C-F", "radicals_formed": "NCN1C[CH]CC1=O + [F] (fluorine atom)", "bond_dissociation_enthalpy_kj_per_mol": 469}
{"bond": "N-H", "radicals_formed": "[NH]CN1CC(F)CC1=O + [H] (hydrogen atom)", "bond_dissociation_enthalpy_kj_per_mol": 422}
{"bond": "C-H", "radicals_formed": "NCN1C[C](F)CC1=O + [H] (hydrogen atom)", "bond_dissociation_enthalpy_kj_per_mol": 419}
{"bond": "C-H", "radicals_formed": "NCN1CC(F)[CH]C1=O + [H] (hydrogen atom)", "bond_dissociation_enthalpy_kj_per_mol": 409}
{"bond": "C-H", "radicals_formed": "NCN1[CH]C(F)CC1=O + [H] (hydrogen atom)", "bond_dissociation_enthalpy_kj_per_mol": 381}
{"bond": "C-N", "radicals_formed": "[CH2]N + O=C1CC(F)C[N]1", "bond_dissociation_enthalpy_kj_per_mol": 380}
{"bond": "C-H", "radicals_formed": "N[CH]N1CC(F)CC1=O + [H] (hydrogen atom)", "bond_dissociation_enthalpy_kj_per_mol": 377}
{"bond": "C-N", "radicals_formed": "[NH2] (amino radical) + [CH2]N1CC(F)CC1=O", "bond_dissociation_enthalpy_kj_per_mol": 340}

CCNC(=S)NF:

{"bond": "C-H", "radicals_formed": "[CH2]CNC(=S)NF + [H] (hydrogen atom)", "bond_dissociation_enthalpy_kj_per_mol": 428}
{"bond": "N-H", "radicals_formed": "CC[N]C(=S)NF + [H] (hydrogen atom)", "bond_dissociation_enthalpy_kj_per_mol": 427}
{"bond": "C-H", "radicals_formed": "C[CH]NC(=S)NF + [H] (hydrogen atom)", "bond_dissociation_enthalpy_kj_per_mol": 387}
{"bond": "N-H", "radicals_formed": "CCNC(=S)[N]F + [H] (hydrogen atom)", "bond_dissociation_enthalpy_kj_per_mol": 361}
{"bond": "C-N", "radicals_formed": "[CH2]C (ethyl radical) + [NH]C(=S)NF", "bond_dissociation_enthalpy_kj_per_mol": 360}
{"bond": "C-C", "radicals_formed": "[CH3] (methyl radical) + [CH2]NC(=S)NF", "bond_dissociation_enthalpy_kj_per_mol": 351}
{"bond": "C-N", "radicals_formed": "CCN[C]=S + [NH]F", "bond_dissociation_enthalpy_kj_per_mol": 326}
{"bond": "F-N", "radicals_formed": "CCNC([NH])=S + [F] (fluorine atom)", "bond_dissociation_enthalpy_kj_per_mol": 258}

Fc1ncc[nH]1:

{"bond": "C-F", "radicals_formed": "[F] (fluorine atom) + [c]1ncc[nH]1", "bond_dissociation_enthalpy_kj_per_mol": 541}
{"bond": "C-H", "radicals_formed": "Fc1nc[c][nH]1 + [H] (hydrogen atom)", "bond_dissociation_enthalpy_kj_per_mol": 506}
{"bond": "C-H", "radicals_formed": "Fc1n[c]c[nH]1 + [H] (hydrogen atom)", "bond_dissociation_enthalpy_kj_per_mol": 495}
{"bond": "N-H", "radicals_formed": "FC1=NC=C[N]1 + [H] (hydrogen atom)", "bond_dissociation_enthalpy_kj_per_mol": 377}

[N-]=[N+]=CCC(O)CCO:

{"bond": "O-H", "radicals_formed": "[N-]=[N+]=CCC([O])CCO + [H] (hydrogen atom)", "bond_dissociation_enthalpy_kj_per_mol": 448}
{"bond": "O-H", "radicals_formed": "[N-]=[N+]=CCC(O)CC[O] + [H] (hydrogen atom)", "bond_dissociation_enthalpy_kj_per_mol": 443}
{"bond": "C-H", "radicals_formed": "[N-]=[N+]=CCC(O)[CH]CO + [H] (hydrogen atom)", "bond_dissociation_enthalpy_kj_per_mol": 425}
{"bond": "C-O", "radicals_formed": "[N-]=[N+]=CC[CH]CCO + [OH] (hydroxyl radical)", "bond_dissociation_enthalpy_kj_per_mol": 411}
{"bond": "C-O", "radicals_formed": "[CH2]CC(O)CC=[N+]=[N-] + [OH] (hydroxyl radical)", "bond_dissociation_enthalpy_kj_per_mol": 400}
{"bond": "C-H", "radicals_formed": "[N-]=[N+]=[C]CC(O)CCO + [H] (hydrogen atom)", "bond_dissociation_enthalpy_kj_per_mol": 397}
{"bond": "C-H", "radicals_formed": "[N-]=[N+]=CCC(O)C[CH]O + [H] (hydrogen atom)", "bond_dissociation_enthalpy_kj_per_mol": 392}
{"bond": "C-H", "radicals_formed": "[N-]=[N+]=CC[C](O)CCO + [H] (hydrogen atom)", "bond_dissociation_enthalpy_kj_per_mol": 390}
{"bond": "C-C", "radicals_formed": "[CH2]C(O)CC=[N+]=[N-] + [CH2]O", "bond_dissociation_enthalpy_kj_per_mol": 373}
{"bond": "C-C", "radicals_formed": "[N-]=[N+]=CC[CH]O + [CH2]CO", "bond_dissociation_enthalpy_kj_per_mol": 370}
{"bond": "C-C", "radicals_formed": "[CH]=[N+]=[N-] + [CH2]C(O)CCO", "bond_dissociation_enthalpy_kj_per_mol": 367}
{"bond": "C-H", "radicals_formed": "[N-]=[N+]=C[CH]C(O)CCO + [H] (hydrogen atom)", "bond_dissociation_enthalpy_kj_per_mol": 318}
{"bond": "C-C", "radicals_formed": "[CH2]C=[N+]=[N-] + O[CH]CCO", "bond_dissociation_enthalpy_kj_per_mol": 284}